Reaction enthalpies from bond strengths, computed (isolated molecules, 298.15 K, bond dissociation enthalpies in kJ/mol, ±2 kJ/mol)

N#Cc1cc(CN)cc(C2CC2)n1 + N (ammonia) → NN (hydrazine) + Cc1cc(C#N)nc(C2CC2)c1
Broken: N-C in N#Cc1cc(CN)cc(C2CC2)n1 312, N-H in N (ammonia) 449
Formed: N-N in NN (hydrazine) 274, C-H in Cc1cc(C#N)nc(C2CC2)c1 381
ΔH = 761 - 655 = 106 kJ/mol

N#Cc1cc(CO)nc(C2CC2)c1 + O (water) → OCO + N#Cc1ccnc(C2CC2)c1
Broken: C-C in N#Cc1cc(CO)nc(C2CC2)c1 409, O-H in O (water) 496
Formed: C-O in OCO 413, C-H in N#Cc1ccnc(C2CC2)c1 450
ΔH = 905 - 863 = 42 kJ/mol